Electron affinities of radicals (computed, isolated molecules, 298.15 K, from a machine-learned potential, ±2 kJ/mol)

radical,anion,electron affinity (kJ/mol)
CC(C)COC(=O)[CH]F,CC(C)COC(=O)[CH-]F,162.8
[O]c1cnccc1CO,[O-]c1cnccc1CO,283.1